Computed vibrations (isolated molecules, harmonic)

CN(C)[C@H](O)[C@@H](O)COC(F)(F)F, C6H12F3NO3

Frequencies (harmonic, cm-1): 19, 42, 62, 78, 107, 139, 181, 219, 229, 237, 280, 285, 321, 358, 383, 403, 441, 448, 480, 500, 564, 626, 629, 636, 703, 873, 891, 924, 1022, 1066, 1072, 1088, 1094, 1114, 1123, 1157, 1192, 1199, 1206, 1260, 1273, 1275, 1290, 1306, 1344, 1353, 1384, 1413, 1441, 1446, 1466, 1487, 1493, 1507, 1511, 1515, 1530, 3003, 3012, 3015, 3052, 3077, 3089, 3098, 3127, 3131, 3151, 3808, 3837
Zero-point energy: 124.5 kcal/mol
Entropy at 298.15 K (vibrations below 60 cm^-1 counted as 60): 497.9 J/(mol K)
Rotational constants (GHz): 1.507, 0.358, 0.326

CN(C)[C@H](O)[C@@H](O)CS, C5H13NO2S

Frequencies (harmonic, cm-1): 46, 77, 125, 173, 206, 220, 237, 276, 293, 319, 338, 385, 410, 477, 489, 530, 588, 648, 691, 783, 879, 949, 956, 1056, 1068, 1075, 1111, 1117, 1127, 1189, 1200, 1250, 1267, 1281, 1309, 1335, 1345, 1399, 1429, 1444, 1449, 1456, 1485, 1492, 1506, 1514, 1529, 2703, 3000, 3008, 3011, 3073, 3084, 3084, 3095, 3121, 3129, 3148, 3741, 3798
Zero-point energy: 118.0 kcal/mol
Entropy at 298.15 K (vibrations below 60 cm^-1 counted as 60): 429.2 J/(mol K)
Rotational constants (GHz): 1.847, 0.931, 0.781

CN(C)[C@H](O)[C@H](O)Cc1ccc(F)cc1, C11H16FNO2

Frequencies (harmonic, cm-1): 26, 40, 56, 90, 105, 145, 154, 183, 222, 234, 253, 275, 293, 320, 370, 419, 426, 432, 446, 486, 509, 515, 558, 603, 642, 652, 722, 765, 836, 846, 852, 873, 914, 962, 983, 986, 1036, 1037, 1054, 1072, 1094, 1118, 1119, 1145, 1178, 1191, 1204, 1224, 1232, 1236, 1264, 1305, 1318, 1327, 1337, 1352, 1379, 1392, 1419, 1442, 1447, 1467, 1478, 1484, 1493, 1507, 1513, 1529, 1551, 1640, 1658, 2994, 3011, 3016, 3055, 3057, 3086, 3099, 3105, 3126, 3139, 3164, 3203, 3214, 3216, 3722, 3844
Zero-point energy: 163.7 kcal/mol
Entropy at 298.15 K (vibrations below 60 cm^-1 counted as 60): 515.5 J/(mol K)
Rotational constants (GHz): 1.099, 0.318, 0.302

CN(C)[C@H](O)[C@@H](O)Cc1ccc(F)cc1, C11H16FNO2

Frequencies (harmonic, cm-1): 32, 36, 45, 72, 100, 155, 178, 227, 234, 261, 292, 326, 343, 368, 381, 422, 426, 441, 461, 491, 511, 545, 561, 587, 645, 718, 729, 784, 833, 836, 853, 865, 914, 958, 974, 981, 1032, 1036, 1066, 1077, 1085, 1112, 1118, 1141, 1177, 1181, 1198, 1224, 1233, 1264, 1289, 1299, 1308, 1319, 1337, 1349, 1356, 1384, 1427, 1444, 1448, 1464, 1476, 1495, 1498, 1504, 1515, 1524, 1553, 1643, 1660, 2959, 2963, 2992, 3032, 3061, 3097, 3099, 3118, 3140, 3171, 3174, 3186, 3214, 3215, 3721, 3766
Zero-point energy: 164.0 kcal/mol
Entropy at 298.15 K (vibrations below 60 cm^-1 counted as 60): 508.3 J/(mol K)
Rotational constants (GHz): 1.044, 0.308, 0.290

CN(C)[C@H](O)[C@@H](O)Cc1ccc([N+](=O)[O-])cc1, C11H16N2O4

Frequencies (harmonic, cm-1): 25, 38, 47, 62, 71, 115, 124, 168, 212, 220, 245, 269, 276, 294, 304, 317, 368, 374, 400, 420, 459, 476, 485, 508, 529, 585, 630, 640, 666, 717, 771, 800, 852, 870, 876, 890, 904, 964, 984, 998, 1006, 1037, 1058, 1072, 1099, 1101, 1121, 1126, 1133, 1190, 1199, 1210, 1215, 1232, 1243, 1283, 1323, 1336, 1347, 1370, 1377, 1386, 1405, 1419, 1444, 1448, 1461, 1476, 1480, 1493, 1506, 1515, 1529, 1534, 1581, 1648, 1653, 2960, 3002, 3023, 3056, 3061, 3076, 3095, 3116, 3122, 3136, 3193, 3208, 3232, 3233, 3802, 3853
Zero-point energy: 170.4 kcal/mol
Entropy at 298.15 K (vibrations below 60 cm^-1 counted as 60): 548.9 J/(mol K)
Rotational constants (GHz): 0.878, 0.244, 0.219

CN(C)[C@H](O)[C@H](O)Cc1cccs1, C9H15NO2S

Frequencies (harmonic, cm-1): 37, 44, 53, 89, 132, 168, 220, 226, 232, 252, 260, 284, 295, 347, 421, 474, 485, 511, 536, 553, 575, 628, 664, 701, 711, 761, 840, 865, 877, 910, 924, 956, 1044, 1048, 1062, 1072, 1093, 1100, 1114, 1122, 1183, 1196, 1208, 1226, 1236, 1293, 1314, 1318, 1354, 1369, 1400, 1402, 1412, 1444, 1470, 1476, 1482, 1484, 1494, 1506, 1516, 1529, 1576, 2967, 3007, 3012, 3054, 3056, 3081, 3098, 3111, 3127, 3136, 3202, 3221, 3250, 3708, 3853
Zero-point energy: 147.9 kcal/mol
Entropy at 298.15 K (vibrations below 60 cm^-1 counted as 60): 490.2 J/(mol K)
Rotational constants (GHz): 1.271, 0.427, 0.414